Bond strengths of CN=NC[SiH3], computed (isolated molecules, 298.15 K, machine-learned potential, ±1.7 kJ/mol)

bond,radicals formed,bond dissociation enthalpy (kJ/mol)
C-N,methyl radical ([CH3]) + [N]=NC[SiH3],226
C-N,CN=[N] + [CH2][SiH3],211
C-Si,[CH2]N=NC + [SiH3],307
C-H,[CH2]N=NC[SiH3] + hydrogen atom ([H]),367
C-H,CN=N[CH][SiH3] + hydrogen atom ([H]),369
Si-H,CN=NC[SiH2] + hydrogen atom ([H]),389